Molecules in contact (calculated, gas phase, best geometry found, against the relaxed molecules far apart, from a machine-learned potential, ±0.4 kJ/mol)

pair,interaction energy (kJ/mol)
CO[C@@H](C)C=O with ClC(Cl)Cl,-24
N/C=C/B(O)O with Oc1ccccc1,-23
C[P@@H]CC#N with C1CO1,-22